# Computed isomers of C14H16FN3O3S (isolated molecules, 298.15 K, from a machine-learned potential, ±0.014 eV)

isomer	ΔH relative to the lowest isomer listed (eV)
NS(=O)(=O)[C@H]1C[C@@]2(O)CCC[C@@]2(C#Cc2cncc(F)n2)C1	0.000
NS(=O)(=O)[C@H]1C[C@]2(O)CCC[C@]2(C#Cc2cncc(F)n2)C1	0.004
NS(=O)(=O)[C@H]1C[C@]2(O)CCC[C@@]2(C#Cc2cncc(F)n2)C1	0.228
NS(=O)(=O)[C@H]1C[C@@]2(O)CCC[C@]2(C#Cc2cncc(F)n2)C1	0.332